Relaxed molecules: calculated positions (Å); atoms in the order of the SMILES, hydrogens last

O=C/C=C/C=C\CCO

Bonds of each atom but hydrogen, with their lengths:
O1: C2 1.212
C2: O1 1.212, C3 1.462, H10 1.106
C3: C2 1.462, C4 1.346, H11 1.083
C4: C3 1.346, C5 1.448, H12 1.084
C5: C4 1.448, C6 1.346, H13 1.083
C6: C5 1.346, C7 1.497, H14 1.084
C7: C6 1.497, C8 1.526, H15 1.092, H16 1.088
C8: C7 1.526, O9 1.416, H17 1.087, H18 1.094
O9: C8 1.416, H19 0.960

Double bonds: O1=C2, C3=C4, C5=C6

Angles: O1–C2–C3 124°, C2–C3–C4 121°, C3–C4–C5 123°, C4–C5–C6 125°, C5–C6–C7 126°, C6–C7–C8 111°, C7–C8–O9 112°

atom,x (Å),y (Å),z (Å)
O1,-1.855,-4.314,-0.067
C2,-1.124,-3.347,-0.076
C3,-1.573,-1.981,-0.341
C4,-0.691,-0.965,-0.369
C5,-1.063,0.409,-0.637
C6,-0.211,1.448,-0.710
C7,1.269,1.402,-0.491
C8,1.627,1.826,0.931
O9,1.127,0.919,1.896
H10,-0.041,-3.455,0.118
H11,-2.631,-1.831,-0.519
H12,0.352,-1.187,-0.172
H13,-2.118,0.594,-0.800
H14,-0.634,2.427,-0.906
H15,1.760,2.082,-1.190
H16,1.668,0.405,-0.666
H17,2.707,1.827,1.055
H18,1.264,2.840,1.124
H19,0.170,0.902,1.818

N#C[C@@H]1N[C@H]1C=O

Bonds of each atom but hydrogen, with their lengths:
N1: C2 1.156
C2: N1 1.156, C3 1.445
C3: C2 1.445, N4 1.456, C5 1.498, H8 1.081
N4: C3 1.456, C5 1.458, H9 1.018
C5: C3 1.498, N4 1.458, C6 1.489, H10 1.080
C6: C5 1.489, O7 1.209, H11 1.099
O7: C6 1.209

Double bond: C6=O7
Triple bond: N1#C2

Angles: N1–C2–C3 178°, C2–C3–N4 117°, C2–C3–C5 119°, N4–C3–C5 59°, C3–N4–C5 62°, C3–C5–N4 59°, C3–C5–C6 115°, N4–C5–C6 117°, C5–C6–O7 122°

atom,x (Å),y (Å),z (Å)
N1,2.337,2.254,-0.303
C2,1.601,1.423,0.020
C3,0.648,0.416,0.426
N4,0.885,-0.940,-0.049
C5,-0.246,-0.206,-0.603
C6,-1.603,-0.575,-0.113
O7,-1.761,-1.225,0.894
H8,0.226,0.547,1.413
H9,0.518,-1.581,0.652
H10,-0.148,0.109,-1.631
H11,-2.458,-0.222,-0.707